# Conformers of CC(=O)N(C(=O)[C@H]1C[C@H](F)C[C@@H](S(N)(=O)=O)C1)c1cn[nH]c1 (calculated, isolated molecules, atoms numbered as in the SMILES, hydrogens last, machine-learned potential, ±0.1 kcal/mol)

conformer,shape,energy above the lowest (kcal/mol)
1,C1-C2-N4-C5 -5°; C2-N4-C5-O6 -8°; N4-C5-C7-C8 159°; C11-C12-S13-N14 62°; C12-S13-N14-H33 116°; C5 on C7 equatorial; F10 on C9 axial; S13 on C12 equatorial,0.00
2,C1-C2-N4-C5 9°; C2-N4-C5-O6 8°; N4-C5-C7-C8 86°; C11-C12-S13-N14 -176°; C12-S13-N14-H33 -117°; C5 on C7 equatorial; F10 on C9 axial; S13 on C12 equatorial,0.95
3,C1-C2-N4-C5 171°; C2-N4-C5-O6 162°; N4-C5-C7-C8 104°; C11-C12-S13-N14 63°; C12-S13-N14-H33 -122°; C5 on C7 equatorial; F10 on C9 axial; S13 on C12 equatorial,1.58
4,C1-C2-N4-C5 174°; C2-N4-C5-O6 172°; N4-C5-C7-C8 167°; C11-C12-S13-N14 -58°; C12-S13-N14-H33 -118°,3.50
5,C1-C2-N4-C5 -178°; C2-N4-C5-O6 -144°; N4-C5-C7-C8 -101°; C11-C12-S13-N14 -173°; C12-S13-N14-H33 -123°; C5 on C7 equatorial; F10 on C9 axial; S13 on C12 equatorial,5.18